# Calculated effects of one substituent (gas phase, 298.15 K, ±0.03 eV)

## Bond dissociation enthalpy

substituent: molecule, product, bond dissociation enthalpy (eV)
dimethylamino: CC(=O)Nc1ccc2cc(N(C)C)oc2c1, CC(=O)Nc1[c]c2oc(N(C)C)cc2cc1 + [H], 5.002
cyclopropyl: CC(=O)Nc1ccc2cc(C3CC3)oc2c1, CC(=O)Nc1[c]c2oc(C3CC3)cc2cc1 + [H], 5.003
hydroxymethyl: CC(=O)Nc1ccc2cc(CO)oc2c1, CC(=O)Nc1[c]c2oc(CO)cc2cc1 + [H], 5.005
carbamoyl: CC(=O)Nc1ccc2cc(C(N)=O)oc2c1, CC(=O)Nc1[c]c2oc(C(N)=O)cc2cc1 + [H], 5.007
formyl: CC(=O)Nc1ccc2cc(C=O)oc2c1, CC(=O)Nc1[c]c2oc(C=O)cc2cc1 + [H], 5.016
bromo: CC(=O)Nc1ccc2cc(Br)oc2c1, CC(=O)Nc1[c]c2oc(Br)cc2cc1 + [H], 5.018
methylsulfonyl: CC(=O)Nc1ccc2cc(S(C)(=O)=O)oc2c1, CC(=O)Nc1[c]c2oc(S(C)(=O)=O)cc2cc1 + [H], 5.018
mercapto: CC(=O)Nc1ccc2cc(S)oc2c1, CC(=O)Nc1[c]c2oc(S)cc2cc1 + [H], 5.049

## Hydrolysis of the C(=O)-N bond with O

substituent: molecule, product, reaction enthalpy (eV)
chloro: CS(=O)(=O)C(N)C(=O)NCCl, CS(=O)(=O)C(N)C(=O)O + NCCl, 0.252
nitro: CS(=O)(=O)C(N)C(=O)NC[N+](=O)[O-], CS(=O)(=O)C(N)C(=O)O + NC[N+](=O)[O-], 0.424
hydroxy: CS(=O)(=O)C(N)C(=O)NCO, CS(=O)(=O)C(N)C(=O)O + NCO, 0.437
amino: CS(=O)(=O)C(N)C(=O)NCN, CS(=O)(=O)C(N)C(=O)O + NCN, 0.492
vinyl: C=CCNC(=O)C(N)S(C)(=O)=O, C=CCN + CS(=O)(=O)C(N)C(=O)O, 0.493
methyl: CCNC(=O)C(N)S(C)(=O)=O, CCN + CS(=O)(=O)C(N)C(=O)O, 0.506
benzyl: CS(=O)(=O)C(N)C(=O)NCCc1ccccc1, CS(=O)(=O)C(N)C(=O)O + NCCc1ccccc1, 0.530
tert-butyl: CC(C)(C)CNC(=O)C(N)S(C)(=O)=O, CC(C)(C)CN + CS(=O)(=O)C(N)C(=O)O, 0.571